Electron affinities of radicals (computed, gas phase, 298.15 K, ±0.02 eV)

| radical | anion | electron affinity (eV) |
| --- | --- | --- |
| [CH2]S(=O)CC(O)CCO | [CH2-]S(=O)CC(O)CCO | 2.341 |
| CS(=O)[CH]C(O)CCO | CS(=O)[CH-]C(O)CCO | 2.225 |
| CS(=O)CC([O])CCO | CS(=O)CC([O-])CCO | 3.108 |
| CS(=O)CC(O)CC[O] | CS(=O)CC(O)CC[O-] | 2.839 |